Relaxed molecules: computed positions (nm); atoms in the order of the SMILES, hydrogens last

Positions:
C1 0.2790 -0.1839 -0.0199
O2 0.3413 -0.0834 0.0565
C3 0.2874 0.0452 0.0292
C4 0.1476 0.0609 0.0799
C5 0.0417 0.0847 0.0022
O6 0.0521 0.0977 -0.1328
C7 -0.0983 0.1047 0.0534
N8 -0.1929 0.0422 -0.0383
C9 -0.1857 -0.1030 -0.0288
C10 -0.3285 0.0880 -0.0131
H11 0.1725 -0.1922 0.0035
H12 0.3284 -0.2776 0.0043
H13 0.2895 -0.1641 -0.1271
H14 0.2905 0.0651 -0.0784
H15 0.3544 0.1151 0.0791
H16 0.1307 0.0514 0.1863
H17 -0.0392 0.0932 -0.1654
H18 -0.1203 0.2116 0.0553
H19 -0.1068 0.0662 0.1559
H20 -0.2516 -0.1476 -0.1030
H21 -0.2156 -0.1387 0.0708
H22 -0.0838 -0.1362 -0.0480
H23 -0.3960 0.0433 -0.0857
H24 -0.3332 0.1962 -0.0235
H25 -0.3633 0.0610 0.0875

Bonds of each atom but hydrogen, with their lengths:
C1: O2 0.1408, H11 0.1094, H12 0.1087, H13 0.1095
O2: C1 0.1408, C3 0.1421
C3: O2 0.1421, C4 0.1495, H14 0.1095, H15 0.1089
C4: C3 0.1495, C5 0.1335, H16 0.1082
C5: C4 0.1335, O6 0.1360, C7 0.1504
O6: C5 0.1360, H17 0.0970
C7: C5 0.1504, N8 0.1458, H18 0.1092, H19 0.1098
N8: C7 0.1458, C9 0.1457, C10 0.1453
C9: N8 0.1457, H20 0.1088, H21 0.1099, H22 0.1089
C10: N8 0.1453, H23 0.1087, H24 0.1088, H25 0.1098

Double bond: C4=C5

SMILES: COC/C=C(\O)CN(C)C

---

Positions:
C1 0.1977 -0.2489 -0.1617
C2 0.0988 -0.1418 -0.1711
C3 0.0179 -0.0527 -0.1796
C4 -0.0783 0.0574 -0.1871
N5 -0.0331 0.1772 -0.1153
C6 -0.0332 0.1727 0.0119
C7 -0.0713 0.0619 0.1013
C8 0.0032 0.0518 0.2325
C9 -0.1381 0.0989 0.2320
H10 0.1678 -0.3230 -0.0879
H11 0.2945 -0.2088 -0.1325
H12 0.2092 -0.2991 -0.2576
H13 -0.0925 0.0853 -0.2913
H14 -0.1753 0.0236 -0.1494
H15 -0.0001 0.2632 0.0631
H16 -0.1006 -0.0313 0.0558
H17 0.0808 0.1247 0.2504
H18 0.0242 -0.0476 0.2690
H19 -0.1564 0.2040 0.2495
H20 -0.2149 0.0324 0.2681

Bonds of each atom but hydrogen, with their lengths:
C1: C2 0.1461, H10 0.1088, H11 0.1088, H12 0.1089
C2: C1 0.1461, C3 0.1206
C3: C2 0.1206, C4 0.1464
C4: C3 0.1464, N5 0.1468, H13 0.1088, H14 0.1094
N5: C4 0.1468, C6 0.1273
C6: N5 0.1273, C7 0.1474, H15 0.1091
C7: C6 0.1474, C8 0.1512, C9 0.1514, H16 0.1078
C8: C7 0.1512, C9 0.1489, H17 0.1080, H18 0.1080
C9: C7 0.1514, C8 0.1489, H19 0.1081, H20 0.1078

Double bond: N5=C6
Triple bond: C2#C3

SMILES: CC#CC/N=C\C1CC1

---

Positions:
F1 0.1402 0.2443 0.0063
C2 0.0292 0.1959 -0.0602
C3 0.0018 0.0536 -0.0212
C4 0.0809 -0.0148 0.0698
C5 0.0483 -0.1465 0.1001
C6 -0.0617 -0.2043 0.0383
N7 -0.1390 -0.1398 -0.0498
C8 -0.1065 -0.0137 -0.0777
H9 0.0486 0.2041 -0.1672
H10 -0.0550 0.2603 -0.0347
H11 0.1656 0.0340 0.1155
H12 0.1073 -0.2035 0.1703
H13 -0.0895 -0.3065 0.0598
H14 -0.1704 0.0368 -0.1493

Bonds of each atom but hydrogen, with their lengths:
F1: C2 0.1382
C2: F1 0.1382, C3 0.1501, H9 0.1091, H10 0.1090
C3: C2 0.1501, C4 0.1386, C8 0.1395
C4: C3 0.1386, C5 0.1390, H11 0.1079
C5: C4 0.1390, C6 0.1388, H12 0.1080
C6: C5 0.1388, N7 0.1338, H13 0.1081
N7: C6 0.1338, C8 0.1332
C8: C3 0.1395, N7 0.1332, H14 0.1084

Aromatic bonds: C3:C4, C3:C8, C4:C5, C5:C6, C6:N7, N7:C8

SMILES: FCc1cccnc1

---

Positions:
N1 0.1016 0.1384 0.1310
C2 0.1258 0.0049 0.0937
C3 0.0424 -0.0733 0.0244
O4 0.0793 -0.1961 -0.0268
C5 -0.0987 -0.0411 -0.0113
C6 -0.1111 0.0252 -0.1460
F7 -0.2422 0.0386 -0.1791
F8 -0.0592 0.1511 -0.1400
H9 0.0158 0.1761 0.0946
H10 0.1088 0.1545 0.2303
H11 0.2249 -0.0318 0.1181
H12 0.1731 -0.2095 -0.0110
H13 -0.1440 0.0251 0.0625
H14 -0.1558 -0.1340 -0.0140
H15 -0.0607 -0.0280 -0.2264

Bonds of each atom but hydrogen, with their lengths:
N1: C2 0.1407, H9 0.1005, H10 0.1009
C2: N1 0.1407, C3 0.1337, H11 0.1085
C3: C2 0.1337, O4 0.1381, C5 0.1491
O4: C3 0.1381, H12 0.0961
C5: C3 0.1491, C6 0.1506, H13 0.1090, H14 0.1091
C6: C5 0.1506, F7 0.1359, F8 0.1363, H15 0.1088
F7: C6 0.1359
F8: C6 0.1363

Double bond: C2=C3

SMILES: N/C=C(/O)CC(F)F

---

Positions:
C1 0.0758 -0.1803 0.1139
O2 -0.0339 -0.0975 0.0776
C3 -0.0003 0.0152 0.0021
N4 0.0462 -0.0268 -0.1279
O5 0.0993 0.0934 0.0605
C6 -0.1283 0.0994 0.0042
C7 -0.1190 0.2119 -0.0882
N8 -0.1094 0.2975 -0.1653
H9 0.0330 -0.2651 0.1662
H10 0.1435 -0.1273 0.1808
H11 0.1302 -0.2148 0.0261
H12 -0.0192 -0.0922 -0.1688
H13 0.0554 0.0528 -0.1898
H14 0.1835 0.0615 0.0268
H15 -0.1443 0.1357 0.1055
H16 -0.2125 0.0365 -0.0239

Bonds of each atom but hydrogen, with their lengths:
C1: O2 0.1422, H9 0.1084, H10 0.1089, H11 0.1089
O2: C1 0.1422, C3 0.1398
C3: O2 0.1398, N4 0.1443, O5 0.1394, C6 0.1532
N4: C3 0.1443, H12 0.1011, H13 0.1013
O5: C3 0.1394, H14 0.0961
C6: C3 0.1532, C7 0.1459, H15 0.1088, H16 0.1088
C7: C6 0.1459, N8 0.1156
N8: C7 0.1156

Triple bond: C7#N8

SMILES: CO[C@](N)(O)CC#N

---

Positions:
C1 -0.0292 0.1802 0.2625
S2 0.0358 0.1870 0.0946
C3 -0.1034 0.1117 0.0006
C4 -0.1354 -0.0260 0.0494
C5 -0.0870 -0.1353 -0.0102
C6 0.0024 -0.1295 -0.1303
B7 0.1543 -0.1536 -0.0860
O8 0.2196 -0.0759 0.0036
O9 0.2203 -0.2590 -0.1418
C10 -0.0103 0.0022 -0.2010
C11 -0.0596 0.1117 -0.1427
H12 -0.0436 0.0775 0.2950
H13 0.0443 0.2280 0.3266
H14 -0.1229 0.2352 0.2689
H15 -0.1883 0.1787 0.0150
H16 -0.1993 -0.0351 0.1362
H17 -0.1111 -0.2330 0.0295
H18 -0.0230 -0.2105 -0.1991
H19 0.1683 -0.0016 0.0389
H20 0.3104 -0.2647 -0.1090
H21 0.0233 0.0069 -0.3038
H22 -0.0656 0.2051 -0.1968

Bonds of each atom but hydrogen, with their lengths:
C1: S2 0.1802, H12 0.1087, H13 0.1086, H14 0.1088
S2: C1 0.1802, C3 0.1841
C3: S2 0.1841, C4 0.1496, C11 0.1498, H15 0.1091
C4: C3 0.1496, C5 0.1336, H16 0.1082
C5: C4 0.1336, C6 0.1498, H17 0.1082
C6: C5 0.1498, B7 0.1601, C10 0.1500, H18 0.1093
B7: C6 0.1601, O8 0.1354, O9 0.1363
O8: B7 0.1354, H19 0.0969
O9: B7 0.1363, H20 0.0961
C10: C6 0.1500, C11 0.1335, H21 0.1083
C11: C3 0.1498, C10 0.1335, H22 0.1081

Double bonds: C4=C5, C10=C11

SMILES: CS[C@@H]1C=C[C@H](B(O)O)C=C1